Enthalpies of isomers, computed (isolated molecules, 298.15 K):

C15H22ClNO2S (±0.013 eV):

{"isomer": "CO[C@H]1C[C@@H](N(C)Cc2ccccc2Cl)C[C@H](CO)S1", "relative_enthalpy_ev": 0.172}
{"isomer": "CO[C@H]1C[C@H](N(C)Cc2ccccc2Cl)C[C@@H](CO)S1", "relative_enthalpy_ev": 0.128}
{"isomer": "CO[C@H]1C[C@@H](N(C)Cc2ccccc2Cl)C[C@@H](CO)S1", "relative_enthalpy_ev": 0.108}
{"isomer": "CO[C@H]1C[C@H](N(C)Cc2ccccc2Cl)C[C@H](CO)S1", "relative_enthalpy_ev": 0.000}

C7H15O2P (±0.009 eV):

{"isomer": "COC/C=C\\CP(C)(C)=O", "relative_enthalpy_ev": 0.031}
{"isomer": "COC/C=C/CP(C)(C)=O", "relative_enthalpy_ev": 0.000}

C5H4F6O2 (±0.02 eV):

{"isomer": "FC(F)(F)CO/C=C\\OC(F)(F)F", "relative_enthalpy_ev": 2.044}
{"isomer": "FC(F)(F)/C=C/OCOC(F)(F)F", "relative_enthalpy_ev": 1.685}
{"isomer": "FC(F)(F)O/C=C\\COC(F)(F)F", "relative_enthalpy_ev": 1.528}
{"isomer": "O=C[C@H](COC(F)(F)F)C(F)(F)F", "relative_enthalpy_ev": 1.176}
{"isomer": "O=C(CC(F)(F)F)OCC(F)(F)F", "relative_enthalpy_ev": 0.505}
{"isomer": "O=C(O)[C@H](CC(F)(F)F)C(F)(F)F", "relative_enthalpy_ev": 0.000}

C4H5BrO4 (±0.018 eV):

{"isomer": "CC(=O)OOC(=O)CBr", "relative_enthalpy_ev": 3.093}
{"isomer": "O=C[C@H](O)C(=O)OCBr", "relative_enthalpy_ev": 1.548}
{"isomer": "O=CCOC(=O)[C@H](O)Br", "relative_enthalpy_ev": 1.428}
{"isomer": "O=CCOC(=O)OCBr", "relative_enthalpy_ev": 1.402}
{"isomer": "O=C(O)CC(=O)OCBr", "relative_enthalpy_ev": 0.440}
{"isomer": "O=C(O)C(CBr)C(=O)O", "relative_enthalpy_ev": 0.000}